# Tautomeric equilibria, calculated (isolated molecules, 298.15 K, ±0.6 kcal/mol)

tautomer A,tautomer B,ΔH (A to B) (kcal/mol),ΔG (A to B) (kcal/mol)
CCc1cccc(N=C(O)CCN)c1,CCc1cccc(NC(=O)CCN)c1,-13.4,-13.6
CCc1cccc(NC(O)=CCN)c1,CCc1cccc(NC(=O)CCN)c1,-21.7,-21.8
C=CC1CC(C(=N)O)CCC1N(C)C,C=CC1CC(C(N)=O)CCC1N(C)C,-11.2,-12.2
C=CC1CC(=C(N)O)CCC1N(C)C,C=CC1CC(C(N)=O)CCC1N(C)C,-24.6,-25.5